# Effects of one substituent, computed (isolated molecules, 298.15 K, machine-learned potential, ±2 kJ/mol)

## Bond dissociation enthalpy

substituent	molecule	product	bond dissociation enthalpy (kJ/mol)
hydroxy	O=C(CO)NCc1ccc(C(F)(F)F)cc1	[NH]C(=O)CO + [CH2]c1ccc(C(F)(F)F)cc1	352
H	CC(=O)NCc1ccc(C(F)(F)F)cc1	CC([NH])=O + [CH2]c1ccc(C(F)(F)F)cc1	348
ethyl	CCCC(=O)NCc1ccc(C(F)(F)F)cc1	CCCC([NH])=O + [CH2]c1ccc(C(F)(F)F)cc1	351
amino	NCC(=O)NCc1ccc(C(F)(F)F)cc1	[NH]C(=O)CN + [CH2]c1ccc(C(F)(F)F)cc1	357
propargyl	C#CCCC(=O)NCc1ccc(C(F)(F)F)cc1	C#CCCC([NH])=O + [CH2]c1ccc(C(F)(F)F)cc1	355

substituent	molecule	product	bond dissociation enthalpy (kJ/mol)
H	[SiH3]OCc1ccc(Cl)cc1	[SiH3]O[CH]c1ccc(Cl)cc1 + [H]	348
trifluoromethoxy	FC(F)(F)O[SiH2]OCc1ccc(Cl)cc1	FC(F)(F)O[SiH2]O[CH]c1ccc(Cl)cc1 + [H]	355
dimethylamino	CN(C)[SiH2]OCc1ccc(Cl)cc1	CN(C)[SiH2]O[CH]c1ccc(Cl)cc1 + [H]	353
isopropenyl	C=C(C)[SiH2]OCc1ccc(Cl)cc1	C=C(C)[SiH2]O[CH]c1ccc(Cl)cc1 + [H]	350
phenyl	Clc1ccc(CO[SiH2]c2ccccc2)cc1	Clc1ccc([CH]O[SiH2]c2ccccc2)cc1 + [H]	355

## Deprotonation enthalpy

substituent	molecule	product	deprotonation enthalpy (kJ/mol)
formyl	O=CC(Br)CCC(=O)O	O=CC(Br)C[CH-]C(=O)O	1473
methyl	CC(Br)CCC(=O)O	CC(Br)C[CH-]C(=O)O	1502
H	O=C(O)CCCBr	O=C(O)[CH-]CCBr	1502
trimethylsilyl	C[Si](C)(C)C(Br)CCC(=O)O	C[Si](C)(C)C(Br)C[CH-]C(=O)O	1498
isopropyl	CC(C)C(Br)CCC(=O)O	CC(C)C(Br)C[CH-]C(=O)O	1495